## Bond dissociation enthalpy by substituent (calculated, isolated molecules, 298.15 K, ±3 kJ/mol)

substituent	molecule	product	bond dissociation enthalpy (kJ/mol)
acetyl	CSc1cccc2ccc(C(C)=O)cc12	CSc1cccc2ccc(C(C)=O)[c]c12 + [H]	463
cyclopropyl	CSc1cccc2ccc(C3CC3)cc12	CSc1cccc2ccc(C3CC3)[c]c12 + [H]	471
acetamido	CSc1cccc2ccc(NC(C)=O)cc12	CSc1cccc2ccc(NC(C)=O)[c]c12 + [H]	472
vinyl	C=Cc1ccc2cccc(SC)c2c1	C=Cc1[c]c2c(SC)cccc2cc1 + [H]	473
formyl	CSc1cccc2ccc(C=O)cc12	CSc1cccc2ccc(C=O)[c]c12 + [H]	476
trifluoromethyl	CSc1cccc2ccc(C(F)(F)F)cc12	CSc1cccc2ccc(C(F)(F)F)[c]c12 + [H]	478
chloro	CSc1cccc2ccc(Cl)cc12	CSc1cccc2ccc(Cl)[c]c12 + [H]	480
nitro	CSc1cccc2ccc([N+](=O)[O-])cc12	CSc1cccc2ccc([N+](=O)[O-])[c]c12 + [H]	483

substituent	molecule	product	bond dissociation enthalpy (kJ/mol)
ethynyl	C#Cc1cccc(S(=O)(=O)NCC(=O)O)c1	C#Cc1c[c]cc(S(=O)(=O)NCC(=O)O)c1 + [H]	468
tert-butyl	CC(C)(C)c1cccc(S(=O)(=O)NCC(=O)O)c1	CC(C)(C)c1c[c]cc(S(=O)(=O)NCC(=O)O)c1 + [H]	472
ethyl	CCc1cccc(S(=O)(=O)NCC(=O)O)c1	CCc1c[c]cc(S(=O)(=O)NCC(=O)O)c1 + [H]	473
hydroxy	O=C(O)CNS(=O)(=O)c1cccc(O)c1	O=C(O)CNS(=O)(=O)c1c[c]cc(O)c1 + [H]	474
formyl	O=Cc1cccc(S(=O)(=O)NCC(=O)O)c1	O=Cc1c[c]cc(S(=O)(=O)NCC(=O)O)c1 + [H]	475
trifluoromethyl	O=C(O)CNS(=O)(=O)c1cccc(C(F)(F)F)c1	O=C(O)CNS(=O)(=O)c1c[c]cc(C(F)(F)F)c1 + [H]	476
methylsulfonyl	CS(=O)(=O)c1cccc(S(=O)(=O)NCC(=O)O)c1	CS(=O)(=O)c1c[c]cc(S(=O)(=O)NCC(=O)O)c1 + [H]	477
cyano	N#Cc1cccc(S(=O)(=O)NCC(=O)O)c1	N#Cc1c[c]cc(S(=O)(=O)NCC(=O)O)c1 + [H]	477

substituent	molecule	product	bond dissociation enthalpy (kJ/mol)
hydroxymethyl	CC(=O)NCNS(=O)(=O)CCO	CC(=O)N[CH]NS(=O)(=O)CCO + [H]	392
tert-butyl	CC(=O)NCNS(=O)(=O)CC(C)(C)C	CC(=O)N[CH]NS(=O)(=O)CC(C)(C)C + [H]	394
mercapto	CC(=O)NCNS(=O)(=O)CS	CC(=O)N[CH]NS(=O)(=O)CS + [H]	395
isopropyl	CC(=O)NCNS(=O)(=O)CC(C)C	CC(=O)N[CH]NS(=O)(=O)CC(C)C + [H]	396
ethynyl	C#CCS(=O)(=O)NCNC(C)=O	C#CCS(=O)(=O)N[CH]NC(C)=O + [H]	396
aminomethyl	CC(=O)NCNS(=O)(=O)CCN	CC(=O)N[CH]NS(=O)(=O)CCN + [H]	397
methoxy	COCS(=O)(=O)NCNC(C)=O	COCS(=O)(=O)N[CH]NC(C)=O + [H]	400
cyclopropyl	CC(=O)NCNS(=O)(=O)CC1CC1	CC(=O)N[CH]NS(=O)(=O)CC1CC1 + [H]	404